Reaction enthalpies from bond strengths (computed, gas phase, 298.15 K, bond dissociation enthalpies in kcal/mol, from a machine-learned potential, ±0.5 kcal/mol)

O=Cc1cnc(S)cn1 + ammonia (N) → Nc1cnc(C=O)cn1 + hydrogen sulfide (S)
Broken: C-S in O=Cc1cnc(S)cn1 85.7, N-H in ammonia (N) 107.2
Formed: C-N in Nc1cnc(C=O)cn1 107.6, S-H in hydrogen sulfide (S) 90.9
ΔH = 192.9 - 198.5 = -5.6 kcal/mol